Computed deprotonation enthalpies (isolated molecules, 298.15 K, ±1.9 kJ/mol)

CC(=O)N=CCO:

ion formed: atom, deprotonation enthalpy (kJ/mol)
[CH2-]C(=O)N=CCO: C, 1493

CC(=O)N=CCl:

[CH2-]C(=O)N=CCl: C, 1487

CC(=O)N=CN(C)C:

[CH2-]C(=O)N=CN(C)C: C, 1556

CC(=O)N=COC(C)=O:

[CH2-]C(=O)OC=NC(C)=O: C, 1458
[CH2-]C(=O)N=COC(C)=O: C, 1499

CC=NC(=O)CCC:

CC=NC(=O)[CH-]CC: C, 1516

CC=NC(C)=O:

[CH2-]C(=O)N=CC: C, 1526

CCC(=O)N=CN:

CCC(=O)N=C[NH-]: N, 1448

CCC=NC(=O)CC#N:

CCC=NC(=O)[CH-]C#N: C, 1406

CCC=NC(=O)CO:

CCC=NC(=O)[CH-]O: C, 1491
CCC=NC(=O)C[O-]: O, 1527

CCC=NC(=O)CSC:

CCC=NC(=O)[CH-]SC: C, 1478

COC(=O)C=NC(C)=O:

[CH2-]C(=O)N=CC(=O)OC: C, 1484